Bonds broken and formed (calculated, gas phase, 298.15 K, bond dissociation enthalpies in kcal/mol, ±0.6 kcal/mol)

COC(C)Cc1ccccc1 + hydrogen bromide, Br -> bromomethane, CBr + CC(O)Cc1ccccc1; broken C-O in COC(C)Cc1ccccc1 83.7, Br-H in hydrogen bromide, Br 87.2; formed C-Br in bromomethane, CBr 70.2, O-H in CC(O)Cc1ccccc1 107.3; ΔH 170.9 - 177.5 = -6.6 kcal/mol

COCC(C)Cc1ccccc1 + hydrogen chloride, Cl -> CC(CCl)Cc1ccccc1 + methanol, CO; broken C-O in COCC(C)Cc1ccccc1 86.9, Cl-H in hydrogen chloride, Cl 103.0; formed C-Cl in CC(CCl)Cc1ccccc1 86.2, O-H in methanol, CO 104.7; ΔH 189.9 - 190.9 = -1.0 kcal/mol